Conformers, calculated (isolated molecules, atoms numbered as in the SMILES, hydrogens last, from a machine-learned potential, ±0.1 kcal/mol):

NC(=O)[C@@H]1CC[C@@H](B(O)O)C1=O:

| conformer | shape | energy above the lowest (kcal/mol) |
| --- | --- | --- |
| 1 | H13-N1-C2-O3 162°; N1-C2-C4-C5 168°; C6-C7-B8-O9 149°; C7-B8-O9-H21 -3°; C7-B8-O10-H22 -179°; hydrogen bond N1-H···O12 2.07 Å; hydrogen bond O9-H···O12 1.98 Å | 0.00 |
| 2 | H13-N1-C2-O3 168°; N1-C2-C4-C5 172°; C6-C7-B8-O9 159°; C7-B8-O9-H21 -5°; C7-B8-O10-H22 -178°; hydrogen bond N1-H···O12 2.27 Å; hydrogen bond O9-H···O12 2.13 Å | 0.75 |
| 3 | H13-N1-C2-O3 162°; N1-C2-C4-C5 169°; C6-C7-B8-O9 151°; C7-B8-O9-H21 -4°; C7-B8-O10-H22 1°; hydrogen bond N1-H···O12 2.08 Å; hydrogen bond O9-H···O12 1.99 Å | 2.80 |

NC(=O)[C@@H]1CC[C@H](B(O)O)C1=O:

| conformer | shape | energy above the lowest (kcal/mol) |
| --- | --- | --- |
| 1 | H13-N1-C2-O3 161°; N1-C2-C4-C5 166°; C6-C7-B8-O9 23°; C7-B8-O9-H21 178°; C7-B8-O10-H22 5°; hydrogen bond N1-H···O12 2.05 Å; hydrogen bond O10-H···O12 2.10 Å | 0.00 |
| 2 | H13-N1-C2-O3 167°; N1-C2-C4-C5 -142°; C6-C7-B8-O9 101°; C7-B8-O9-H21 -177°; C7-B8-O10-H22 -4°; hydrogen bond O10-H···O3 1.79 Å | 0.60 |
| 3 | H13-N1-C2-O3 -11°; N1-C2-C4-C5 65°; C6-C7-B8-O9 97°; C7-B8-O9-H21 -179°; C7-B8-O10-H22 178°; hydrogen bond N1-H···O10 2.22 Å | 9.35 |

C=C[C@@H](OC(C)=O)SC#N:

| conformer | shape | energy above the lowest (kcal/mol) |
| --- | --- | --- |
| 1 | C1-C2-C3-O4 -6°; C2-C3-O4-C5 -159°; C3-O4-C5-C6 -177°; C2-C3-S8-C9 -51° | 0.00 |
| 2 | C1-C2-C3-O4 126°; C2-C3-O4-C5 -159°; C3-O4-C5-C6 -178°; C2-C3-S8-C9 -49° | 0.37 |
| 3 | C1-C2-C3-O4 -3°; C2-C3-O4-C5 -124°; C3-O4-C5-C6 -171°; C2-C3-S8-C9 176° | 1.51 |
| 4 | C1-C2-C3-O4 138°; C2-C3-O4-C5 -150°; C3-O4-C5-C6 180°; C2-C3-S8-C9 70° | 1.80 |

COC(=O)/C(O)=C/C(=O)CC(=O)O:

| conformer | shape | energy above the lowest (kcal/mol) |
| --- | --- | --- |
| 1 | C1-O2-C3-O4 0°; O2-C3-C5-O6 2°; C3-C5-O6-H17 180°; C5-C7-C8-O9 1°; C7-C8-C10-C11 -147°; hydrogen bond O6-H···O9 1.71 Å; hydrogen bond O13-H···O9 1.77 Å | 0.00 |
| 2 | C1-O2-C3-O4 0°; O2-C3-C5-O6 1°; C3-C5-O6-H17 -180°; C5-C7-C8-O9 0°; C7-C8-C10-C11 -180°; hydrogen bond O6-H···O9 1.70 Å | 0.05 |
| 3 | C1-O2-C3-O4 0°; O2-C3-C5-O6 2°; C3-C5-O6-H17 -179°; C5-C7-C8-O9 1°; C7-C8-C10-C11 70°; hydrogen bond O6-H···O9 1.69 Å | 0.17 |
| 4 | C1-O2-C3-O4 0°; O2-C3-C5-O6 0°; C3-C5-O6-H17 180°; C5-C7-C8-O9 0°; C7-C8-C10-C11 -179°; hydrogen bond O6-H···O9 1.72 Å; hydrogen bond O13-H···O9 1.73 Å | 0.21 |
| 5 | C1-O2-C3-O4 0°; O2-C3-C5-O6 0°; C3-C5-O6-H17 -180°; C5-C7-C8-O9 0°; C7-C8-C10-C11 126°; hydrogen bond O6-H···O9 1.67 Å | 0.79 |

NC(=S)CS:

| conformer | shape | energy above the lowest (kcal/mol) |
| --- | --- | --- |
| 1 | H6-N1-C2-S3 -175°; N1-C2-C4-S5 -24°; C2-C4-S5-H10 -70° | 0.00 |
| 2 | H6-N1-C2-S3 179°; N1-C2-C4-S5 83°; C2-C4-S5-H10 -70° | 3.60 |

CC[C@@](O)(C#N)Oc1ccccc1:

| conformer | shape | energy above the lowest (kcal/mol) |
| --- | --- | --- |
| 1 | C1-C2-C3-O4 179°; C2-C3-O4-H19 175°; C2-C3-O7-C8 177°; C3-O7-C8-C9 93° | 0.00 |
| 2 | C1-C2-C3-O4 -61°; C2-C3-O4-H19 175°; C2-C3-O7-C8 175°; C3-O7-C8-C9 92° | 0.08 |
| 3 | C1-C2-C3-O4 58°; C2-C3-O4-H19 175°; C2-C3-O7-C8 175°; C3-O7-C8-C9 -90° | 0.43 |
| 4 | C1-C2-C3-O4 -176°; C2-C3-O4-H19 -54°; C2-C3-O7-C8 -170°; C3-O7-C8-C9 164° | 1.17 |
| 5 | C1-C2-C3-O4 -57°; C2-C3-O4-H19 -57°; C2-C3-O7-C8 -171°; C3-O7-C8-C9 166° | 1.45 |